# Isomers of C12H10F3NO2 (calculated, isolated molecules, 298.15 K, from a machine-learned potential, ±1.2 kJ/mol)

isomer: enthalpy above the lowest of these (kJ/mol)
Cc1ccc([C@@H]2C(=O)NC(=O)[C@H]2C(F)(F)F)cc1: 0
Cc1ccc([C@@H]2C(=O)NC(=O)[C@@H]2C(F)(F)F)cc1: 13